## Reaction enthalpies from bond strengths (computed, isolated molecules, 298.15 K, bond dissociation enthalpies in kJ/mol, machine-learned potential, ±2 kJ/mol)

C#CC(C=C)OC(C)=O + water, O → hydroxyacetylene, C#CO + C=CCOC(C)=O
Broken: C-C in C#CC(C=C)OC(C)=O 439.7, O-H in water, O 496.4
Formed: C-O in hydroxyacetylene, C#CO 512.3, C-H in C=CCOC(C)=O 348.0
ΔH = 936.1 - 860.3 = 75.8 kJ/mol

C#CCC(=O)OC(C#CC)C=C + hydrogen sulfide, S → mercaptoacetylene, C#CS + C=CC(C#CC)OC(C)=O
Broken: C-C in C#CCC(=O)OC(C#CC)C=C 496.9, S-H in hydrogen sulfide, S 380.5
Formed: C-S in mercaptoacetylene, C#CS 449.8, C-H in C=CC(C#CC)OC(C)=O 412.6
ΔH = 877.4 - 862.4 = 15.0 kJ/mol

C=CC(Br)OC(=O)CC#CC + hydrogen bromide, Br → bromine, BrBr + C=CCOC(=O)CC#CC
Broken: Br-C in C=CC(Br)OC(=O)CC#CC 224.9, Br-H in hydrogen bromide, Br 364.7
Formed: Br-Br in bromine, BrBr 192.5, C-H in C=CCOC(=O)CC#CC 348.6
ΔH = 589.6 - 541.1 = 48.5 kJ/mol